# Conformers, computed (gas phase, atoms numbered as in the SMILES, hydrogens last, ±0.1 kcal/mol)

## Cc1ccccc1Cc1cc2c(cn1)N(C(N)=O)CC2

| conformer | shape | ΔE (kcal/mol) |
| --- | --- | --- |
| 1 | C6-C7-C8-C9 -107°; C7-C8-C9-C10 33°; C12-N15-C16-N17 -16°; N15-C16-N17-H32 -167° | 0.00 |
| 2 | C6-C7-C8-C9 109°; C7-C8-C9-C10 -37°; C12-N15-C16-N17 16°; N15-C16-N17-H32 167° | 0.01 |
| 3 | C6-C7-C8-C9 109°; C7-C8-C9-C10 -38°; C12-N15-C16-N17 -174°; N15-C16-N17-H32 169° | 0.07 |
| 4 | C6-C7-C8-C9 111°; C7-C8-C9-C10 -37°; C12-N15-C16-N17 -168°; N15-C16-N17-H32 -27° | 0.13 |
| 5 | C6-C7-C8-C9 -67°; C7-C8-C9-C10 -76°; C12-N15-C16-N17 -16°; N15-C16-N17-H32 -33° | 1.64 |

## NCC[C@H](O)c1ccc(N)cc1

| conformer | shape | ΔE (kcal/mol) |
| --- | --- | --- |
| 1 | H13-N1-C2-C3 70°; N1-C2-C3-C4 66°; C2-C3-C4-O5 -64°; C3-C4-O5-H20 38°; C3-C4-C6-C7 -84°; hydrogen bond O5-H···N1 1.93 Å | 0.00 |
| 2 | H13-N1-C2-C3 -71°; N1-C2-C3-C4 -65°; C2-C3-C4-O5 65°; C3-C4-O5-H20 -38°; C3-C4-C6-C7 -69°; hydrogen bond O5-H···N1 1.93 Å | 0.36 |
| 3 | H13-N1-C2-C3 -178°; N1-C2-C3-C4 61°; C2-C3-C4-O5 -178°; C3-C4-O5-H20 -176°; C3-C4-C6-C7 74° | 2.10 |
| 4 | H13-N1-C2-C3 55°; N1-C2-C3-C4 -180°; C2-C3-C4-O5 -61°; C3-C4-O5-H20 -173°; C3-C4-C6-C7 -108° | 2.96 |

## Cc1ccc(CC(=C=O)c2ccncc2)cc1

| conformer | shape | ΔE (kcal/mol) |
| --- | --- | --- |
| 1 | C4-C5-C6-C7 -90°; C5-C6-C7-C8 0°; C6-C7-C10-C11 -180° | 0.00 |
| 2 | C4-C5-C6-C7 144°; C5-C6-C7-C8 113°; C6-C7-C10-C11 1° | 0.09 |
| 3 | C4-C5-C6-C7 35°; C5-C6-C7-C8 -114°; C6-C7-C10-C11 -179° | 0.10 |
| 4 | C4-C5-C6-C7 -37°; C5-C6-C7-C8 113°; C6-C7-C10-C11 -178° | 0.11 |
| 5 | C4-C5-C6-C7 -39°; C5-C6-C7-C8 112°; C6-C7-C10-C11 -178° | 0.11 |

## O=C(Nc1ccc2c(c1)[C@H](Cl)CC2)[C@@H]1CCS[C@H](F)C1

| conformer | shape | ΔE (kcal/mol) |
| --- | --- | --- |
| 1 | O1-C2-N3-C4 3°; C2-N3-C4-C5 -13°; O1-C2-C14-C15 -65°; C2 on C14 axial; F19 on C18 axial | 0.00 |
| 2 | O1-C2-N3-C4 3°; C2-N3-C4-C5 -176°; O1-C2-C14-C15 2°; C2 on C14 axial; F19 on C18 axial | 0.96 |
| 3 | O1-C2-N3-C4 2°; C2-N3-C4-C5 170°; O1-C2-C14-C15 -101° | 1.34 |
| 4 | O1-C2-N3-C4 1°; C2-N3-C4-C5 -9°; O1-C2-C14-C15 -103° | 1.58 |
| 5 | O1-C2-N3-C4 1°; C2-N3-C4-C5 170°; O1-C2-C14-C15 -101° | 2.11 |

## O=C(Nc1ccc2c(c1)[C@H](Cl)CC2)[C@@H]1CCS[C@@H](F)C1

| conformer | shape | ΔE (kcal/mol) |
| --- | --- | --- |
| 1 | O1-C2-N3-C4 2°; C2-N3-C4-C5 176°; O1-C2-C14-C15 52°; C2 on C14 equatorial; F19 on C18 axial | 0.00 |
| 2 | O1-C2-N3-C4 0°; C2-N3-C4-C5 -2°; O1-C2-C14-C15 62°; C2 on C14 equatorial; F19 on C18 axial | 0.13 |
| 3 | O1-C2-N3-C4 3°; C2-N3-C4-C5 -1°; O1-C2-C14-C15 40°; C2 on C14 equatorial; F19 on C18 axial | 0.43 |
| 4 | O1-C2-N3-C4 0°; C2-N3-C4-C5 2°; O1-C2-C14-C15 -121°; C2 on C14 equatorial; F19 on C18 axial | 2.38 |
| 5 | O1-C2-N3-C4 3°; C2-N3-C4-C5 171°; O1-C2-C14-C15 31° | 3.46 |

## CCc1ccc(OC)cn1

| conformer | shape | ΔE (kcal/mol) |
| --- | --- | --- |
| 1 | C1-C2-C3-C4 -106°; C5-C6-O7-C8 179° | 0.00 |
| 2 | C1-C2-C3-C4 -110°; C5-C6-O7-C8 1° | 0.01 |